**Deprotonation enthalpies, calculated (isolated molecules, 298.15 K, ±0.02 eV)**

**NCC=CCON=O**

{"ion_formed": "[NH-]CC=CCON=O", "atom": "N", "deprotonation_enthalpy_ev": 16.777}

**NCC=CCO[N+](=O)[O-]**

{"ion_formed": "[NH-]CC=CCO[N+](=O)[O-]", "atom": "N", "deprotonation_enthalpy_ev": 16.638}

**NCCC=CCC=O**

{"ion_formed": "NCCC=C[CH-]C=O", "atom": "C", "deprotonation_enthalpy_ev": 15.219}
{"ion_formed": "[NH-]CCC=CCC=O", "atom": "N", "deprotonation_enthalpy_ev": 16.765}

**NCCC=CCCN**

{"ion_formed": "[NH-]CCC=CCCN", "atom": "N", "deprotonation_enthalpy_ev": 16.793}

**NCCC=CCCl**

{"ion_formed": "[NH-]CCC=CCCl", "atom": "N", "deprotonation_enthalpy_ev": 16.781}

**NCCC=CCF**

{"ion_formed": "[NH-]CCC=CCF", "atom": "N", "deprotonation_enthalpy_ev": 16.939}

**O=CCC=CCC1CC1**

{"ion_formed": "O=C[CH-]C=CCC1CC1", "atom": "C", "deprotonation_enthalpy_ev": 15.276}

**O=CCC=CCC=O**

{"ion_formed": "O=C[CH-]C=CCC=O", "atom": "C", "deprotonation_enthalpy_ev": 14.895}